Calculated bond dissociation enthalpies of CSC1CCNCNC(Cc2ccccc2)C1 (isolated molecules, 298.15 K, from a machine-learned potential, ±3 kJ/mol)

bond: radicals formed; bond dissociation enthalpy (kJ/mol)
- C-S: C[S] + [CH]1CCNCNC(Cc2ccccc2)C1; 288
- C-C: CSC1C[CH]NCNCC1 + [CH2]c1ccccc1 (benzyl radical); 295
- C-S: [CH3] (methyl radical) + [S]C1CCNCNC(Cc2ccccc2)C1; 302
- C-H: CSC1CCN[CH]NC(Cc2ccccc2)C1 + [H] (hydrogen atom); 370
- C-H: CS[C]1CCNCNC(Cc2ccccc2)C1 + [H] (hydrogen atom); 371
- C-H: CSC1CCNCNC([CH]c2ccccc2)C1 + [H] (hydrogen atom); 373
- C-H: CSC1CCNCN[C](Cc2ccccc2)C1 + [H] (hydrogen atom); 379
- C-H: [CH2]SC1CCNCNC(Cc2ccccc2)C1 + [H] (hydrogen atom); 387
- N-H: CSC1CCNC[N]C(Cc2ccccc2)C1 + [H] (hydrogen atom); 389
- C-H: CSC1C[CH]NCNC(Cc2ccccc2)C1 + [H] (hydrogen atom); 390
- C-H: CSC1[CH]CNCNC(Cc2ccccc2)C1 + [H] (hydrogen atom); 394
- N-H: CSC1CC[N]CNC(Cc2ccccc2)C1 + [H] (hydrogen atom); 394
- C-H: CSC1[CH]C(Cc2ccccc2)NCNCC1 + [H] (hydrogen atom); 396
- C-C: [CH2]C1CC(SC)CCNCN1 + [c]1ccccc1 (phenyl radical); 433
- C-H: CSC1CCNCNC(Cc2cc[c]cc2)C1 + [H] (hydrogen atom); 465
- C-H: CSC1CCNCNC(Cc2c[c]ccc2)C1 + [H] (hydrogen atom); 470
- C-H: CSC1CCNCNC(Cc2[c]cccc2)C1 + [H] (hydrogen atom); 471